Computed positions (Å), a relaxed molecule. Atoms in the order of the SMILES, hydrogens last

atom x y z
C1 -0.606 2.336 0.600
Si2 -0.928 0.671 -0.175
C3 -0.275 0.604 -1.924
C4 -2.762 0.366 -0.152
C5 -0.106 -0.756 0.818
C6 -0.475 -2.034 0.103
O7 -1.550 -2.578 0.031
N8 0.667 -2.489 -0.550
C9 1.808 -1.780 -0.243
O10 2.891 -1.923 -0.752
C11 1.432 -0.832 0.890
C12 2.268 0.426 0.845
Cl13 2.155 1.311 2.391
H14 0.424 2.675 0.531
H15 -1.235 3.070 0.091
H16 -0.884 2.338 1.655
H17 -0.538 -0.340 -2.406
H18 0.809 0.714 -1.980
H19 -0.716 1.407 -2.517
H20 -3.020 -0.601 -0.580
H21 -3.273 1.148 -0.718
H22 -3.147 0.391 0.869
H23 -0.574 -0.758 1.802
H24 0.655 -3.265 -1.190
H25 1.711 -1.370 1.802
H26 3.311 0.166 0.700
H27 1.958 1.108 0.060

Bonds of each atom but hydrogen, with their lengths:
C1: Si2 1.865, H14 1.087, H15 1.092, H16 1.091
Si2: C1 1.865, C3 1.868, C4 1.859, C5 1.923
C3: Si2 1.868, H17 1.092, H18 1.091, H19 1.091
C4: Si2 1.859, H20 1.089, H21 1.092, H22 1.091
C5: Si2 1.923, C6 1.510, C11 1.542, H23 1.090
C6: C5 1.510, O7 1.207, N8 1.392
O7: C6 1.207
N8: C6 1.392, C9 1.378, H24 1.006
C9: N8 1.378, O10 1.205, C11 1.524
O10: C9 1.205
C11: C5 1.542, C9 1.524, C12 1.511, H25 1.095
C12: C11 1.511, Cl13 1.785, H26 1.085, H27 1.085
Cl13: C12 1.785

Double bonds: C6=O7, C9=O10

SMILES: C[Si](C)(C)[C@H]1C(=O)NC(=O)[C@H]1CCl